Bond dissociation enthalpies (computed, isolated molecules, 298.15 K, ±2 kJ/mol)

OC(CS)Cc1ccccc1

bond,radicals formed,bond dissociation enthalpy (kJ/mol)
C-O,[OH] (hydroxyl radical) + SC[CH]Cc1ccccc1,403.1
C-C,O[CH]Cc1ccccc1 + [CH2]S,343.9
C-S,[CH2]C(O)Cc1ccccc1 + [SH] (sulfanyl radical),321.0
C-C,O[CH]CS + [CH2]c1ccccc1 (benzyl radical),312.0
C-C,[CH2]C(O)CS + [c]1ccccc1 (phenyl radical),435.7
O-H,[O]C(CS)Cc1ccccc1 + [H] (hydrogen atom),450.3
C-H,O[C](CS)Cc1ccccc1 + [H] (hydrogen atom),391.6
C-H,OC([CH]S)Cc1ccccc1 + [H] (hydrogen atom),402.1
S-H,OC(C[S])Cc1ccccc1 + [H] (hydrogen atom),364.4
C-H,OC([CH]c1ccccc1)CS + [H] (hydrogen atom),380.5
C-H,OC(CS)Cc1[c]cccc1 + [H] (hydrogen atom),470.0
C-H,OC(CS)Cc1c[c]ccc1 + [H] (hydrogen atom),471.2
C-H,OC(CS)Cc1cc[c]cc1 + [H] (hydrogen atom),473.9

OC(Cc1ccccc1)C(F)F

bond,radicals formed,bond dissociation enthalpy (kJ/mol)
C-O,[OH] (hydroxyl radical) + FC(F)[CH]Cc1ccccc1,405.8
C-C,O[CH]C(F)F + [CH2]c1ccccc1 (benzyl radical),320.6
C-C,[CH2]C(O)C(F)F + [c]1ccccc1 (phenyl radical),434.2
C-C,O[CH]Cc1ccccc1 + F[CH]F,382.9
C-F,OC([CH]F)Cc1ccccc1 + [F] (fluorine atom),509.5
O-H,[O]C(Cc1ccccc1)C(F)F + [H] (hydrogen atom),453.0
C-H,O[C](Cc1ccccc1)C(F)F + [H] (hydrogen atom),395.7
C-H,OC([CH]c1ccccc1)C(F)F + [H] (hydrogen atom),385.8
C-H,OC(Cc1[c]cccc1)C(F)F + [H] (hydrogen atom),471.7
C-H,OC(Cc1c[c]ccc1)C(F)F + [H] (hydrogen atom),472.5
C-H,OC(Cc1cc[c]cc1)C(F)F + [H] (hydrogen atom),472.3
C-H,OC(Cc1ccccc1)[C](F)F + [H] (hydrogen atom),429.1

OC(Cc1ccccc1)C1CC1

bond,radicals formed,bond dissociation enthalpy (kJ/mol)
C-O,[OH] (hydroxyl radical) + [CH](Cc1ccccc1)C1CC1,398.0
C-C,O[CH]C1CC1 + [CH2]c1ccccc1 (benzyl radical),312.4
C-C,[CH2]C(O)C1CC1 + [c]1ccccc1 (phenyl radical),437.2
C-C,O[CH]Cc1ccccc1 + [CH]1CC1,403.2
O-H,[O]C(Cc1ccccc1)C1CC1 + [H] (hydrogen atom),445.3
C-H,O[C](Cc1ccccc1)C1CC1 + [H] (hydrogen atom),389.4
C-H,OC([CH]c1ccccc1)C1CC1 + [H] (hydrogen atom),378.8
C-H,OC(Cc1[c]cccc1)C1CC1 + [H] (hydrogen atom),471.1
C-H,OC(Cc1c[c]ccc1)C1CC1 + [H] (hydrogen atom),470.5
C-H,OC(Cc1cc[c]cc1)C1CC1 + [H] (hydrogen atom),472.2
C-H,OC(Cc1ccccc1)[C]1CC1 + [H] (hydrogen atom),450.3
C-H,OC(Cc1ccccc1)C1[CH]C1 + [H] (hydrogen atom),455.9

OC(Cc1ccccc1)CC1CC1

bond,radicals formed,bond dissociation enthalpy (kJ/mol)
C-O,[OH] (hydroxyl radical) + [CH](Cc1ccccc1)CC1CC1,407.0
C-C,O[CH]CC1CC1 + [CH2]c1ccccc1 (benzyl radical),315.8
C-C,[CH2]C(O)CC1CC1 + [c]1ccccc1 (phenyl radical),438.1
C-C,O[CH]Cc1ccccc1 + [CH2]C1CC1,354.4
C-C,[CH2]C(O)Cc1ccccc1 + [CH]1CC1,417.1
O-H,[O]C(Cc1ccccc1)CC1CC1 + [H] (hydrogen atom),445.7
C-H,O[C](Cc1ccccc1)CC1CC1 + [H] (hydrogen atom),394.6
C-H,OC([CH]c1ccccc1)CC1CC1 + [H] (hydrogen atom),378.6
C-H,OC(Cc1[c]cccc1)CC1CC1 + [H] (hydrogen atom),470.8
C-H,OC(Cc1c[c]ccc1)CC1CC1 + [H] (hydrogen atom),471.0
C-H,OC(Cc1cc[c]cc1)CC1CC1 + [H] (hydrogen atom),472.6
C-H,OC([CH]C1CC1)Cc1ccccc1 + [H] (hydrogen atom),411.8
C-H,OC(C[C]1CC1)Cc1ccccc1 + [H] (hydrogen atom),446.5
C-H,OC(Cc1ccccc1)CC1[CH]C1 + [H] (hydrogen atom),455.0

OC(Cc1ccccc1)Cc1ccc(Cl)cc1

bond,radicals formed,bond dissociation enthalpy (kJ/mol)
C-O,[OH] (hydroxyl radical) + Clc1ccc(C[CH]Cc2ccccc2)cc1,404.6
C-C,O[CH]Cc1ccc(Cl)cc1 + [CH2]c1ccccc1 (benzyl radical),318.5
C-C,[CH2]C(O)Cc1ccc(Cl)cc1 + [c]1ccccc1 (phenyl radical),437.3
C-C,O[CH]Cc1ccccc1 + [CH2]c1ccc(Cl)cc1,316.3
C-C,[CH2]C(O)Cc1ccccc1 + Clc1cc[c]cc1,439.7
C-Cl,OC(Cc1cc[c]cc1)Cc1ccccc1 + [Cl] (chlorine atom),405.9
O-H,[O]C(Cc1ccccc1)Cc1ccc(Cl)cc1 + [H] (hydrogen atom),446.2
C-H,O[C](Cc1ccccc1)Cc1ccc(Cl)cc1 + [H] (hydrogen atom),394.4
C-H,OC([CH]c1ccccc1)Cc1ccc(Cl)cc1 + [H] (hydrogen atom),378.1
C-H,OC(Cc1[c]cccc1)Cc1ccc(Cl)cc1 + [H] (hydrogen atom),470.4
C-H,OC(Cc1c[c]ccc1)Cc1ccc(Cl)cc1 + [H] (hydrogen atom),470.8
C-H,OC(Cc1cc[c]cc1)Cc1ccc(Cl)cc1 + [H] (hydrogen atom),472.5
C-H,OC([CH]c1ccc(Cl)cc1)Cc1ccccc1 + [H] (hydrogen atom),380.1
C-H,OC(Cc1[c]cc(Cl)cc1)Cc1ccccc1 + [H] (hydrogen atom),471.3
C-H,OC(Cc1c[c]c(Cl)cc1)Cc1ccccc1 + [H] (hydrogen atom),478.5

OC(Cl)CS

bond,radicals formed,bond dissociation enthalpy (kJ/mol)
C-O,[OH] (hydroxyl radical) + SC[CH]Cl,406.8
C-Cl,O[CH]CS + [Cl] (chlorine atom),350.0
C-C,O[CH]Cl + [CH2]S,350.6
C-S,[CH2]C(O)Cl + [SH] (sulfanyl radical),321.4
O-H,[O]C(Cl)CS + [H] (hydrogen atom),453.3
C-H,O[C](Cl)CS + [H] (hydrogen atom),405.6
C-H,OC(Cl)[CH]S + [H] (hydrogen atom),397.9
S-H,OC(Cl)C[S] + [H] (hydrogen atom),369.2